Enthalpies of isomers of C6H7F6NO3, computed (isolated molecules, 298.15 K, machine-learned potential, ±0.3 kcal/mol)

| isomer | enthalpy above the lowest of these (kcal/mol) |
| --- | --- |
| CO/C(COC(F)(F)F)=N/COC(F)(F)F | 0.0 |
| CO/C(COC(F)(F)F)=N\COC(F)(F)F | 3.3 |